**Bonds broken and formed (calculated, gas phase, 298.15 K, bond dissociation enthalpies in kcal/mol, ±0.5 kcal/mol)**

C=COCC(=C)[Si](C)(C)C + OO -> C=COO + C=C(CO)[Si](C)(C)C
Broken: O-C in C=COCC(=C)[Si](C)(C)C 52.7, O-O in OO 50.1
Formed: O-O in C=COO 21.8, C-O in C=C(CO)[Si](C)(C)C 80.9
ΔH = 102.8 - 102.7 = 0.1 kcal/mol